Isomers of C6H14N2O2, calculated (gas phase, 298.15 K, ±1.9 kJ/mol)

isomer: enthalpy above the lowest of these (kJ/mol)
- NCCN(C=O)CCCO: 0.0
- COCN(C=O)CN(C)C: 76.0